# Computed effects of one substituent (gas phase, 298.15 K, machine-learned potential, ±0.5 kcal/mol)

## Bond dissociation enthalpy

| substituent | molecule | product | bond dissociation enthalpy (kcal/mol) |
| --- | --- | --- | --- |
| phenyl | OCCSSCc1ccccc1 | OC[CH]SSCc1ccccc1 + [H] | 95.5 |
| phenoxy | OCCSSCOc1ccccc1 | OC[CH]SSCOc1ccccc1 + [H] | 95.2 |
| H | CSSCCO | CSS[CH]CO + [H] | 96.1 |
| 2-furyl | OCCSSCc1ccco1 | OC[CH]SSCc1ccco1 + [H] | 95.8 |
| 2-thienyl | OCCSSCc1cccs1 | OC[CH]SSCc1cccs1 + [H] | 95.0 |
| nitro | O=[N+]([O-])CSSCCO | O=[N+]([O-])CSS[CH]CO + [H] | 95.4 |

| substituent | molecule | product | bond dissociation enthalpy (kcal/mol) |
| --- | --- | --- | --- |
| H | Brc1cc2ccccc2[nH]1 | Brc1cc2cc[c]cc2[nH]1 + [H] | 113.1 |
| carboxy | O=C(O)c1cccc2cc(Br)[nH]c12 | O=C(O)c1[c]ccc2cc(Br)[nH]c12 + [H] | 114.3 |
| hydroxymethyl | OCc1cccc2cc(Br)[nH]c12 | OCc1[c]ccc2cc(Br)[nH]c12 + [H] | 113.2 |
| phenyl | Brc1cc2cccc(-c3ccccc3)c2[nH]1 | Brc1cc2cc[c]c(-c3ccccc3)c2[nH]1 + [H] | 113.3 |
| acetamido | CC(=O)Nc1cccc2cc(Br)[nH]c12 | CC(=O)Nc1[c]ccc2cc(Br)[nH]c12 + [H] | 113.4 |
| ethyl | CCc1cccc2cc(Br)[nH]c12 | CCc1[c]ccc2cc(Br)[nH]c12 + [H] | 113.0 |
| nitro | O=[N+]([O-])c1cccc2cc(Br)[nH]c12 | O=[N+]([O-])c1[c]ccc2cc(Br)[nH]c12 + [H] | 115.9 |
| mercapto | Sc1cccc2cc(Br)[nH]c12 | Sc1[c]ccc2cc(Br)[nH]c12 + [H] | 114.0 |
| methylsulfonyl | CS(=O)(=O)c1cccc2cc(Br)[nH]c12 | CS(=O)(=O)c1[c]ccc2cc(Br)[nH]c12 + [H] | 114.8 |
| methylthio | CSc1cccc2cc(Br)[nH]c12 | CSc1[c]ccc2cc(Br)[nH]c12 + [H] | 113.8 |
| amino | Nc1cccc2cc(Br)[nH]c12 | Nc1[c]ccc2cc(Br)[nH]c12 + [H] | 113.6 |
| cyano | N#Cc1cccc2cc(Br)[nH]c12 | N#Cc1[c]ccc2cc(Br)[nH]c12 + [H] | 114.9 |
| chloro | Clc1cccc2cc(Br)[nH]c12 | Clc1[c]ccc2cc(Br)[nH]c12 + [H] | 114.8 |
| methoxycarbonyl | COC(=O)c1cccc2cc(Br)[nH]c12 | COC(=O)c1[c]ccc2cc(Br)[nH]c12 + [H] | 114.2 |
| fluoro | Fc1cccc2cc(Br)[nH]c12 | Fc1[c]ccc2cc(Br)[nH]c12 + [H] | 115.5 |
| isopropyl | CC(C)c1cccc2cc(Br)[nH]c12 | CC(C)c1[c]ccc2cc(Br)[nH]c12 + [H] | 112.4 |
| acetyl | CC(=O)c1cccc2cc(Br)[nH]c12 | CC(=O)c1[c]ccc2cc(Br)[nH]c12 + [H] | 112.5 |
| vinyl | C=Cc1cccc2cc(Br)[nH]c12 | C=Cc1[c]ccc2cc(Br)[nH]c12 + [H] | 113.3 |
| cyclopropyl | Brc1cc2cccc(C3CC3)c2[nH]1 | Brc1cc2cc[c]c(C3CC3)c2[nH]1 + [H] | 113.4 |
| carbamoyl | NC(=O)c1cccc2cc(Br)[nH]c12 | NC(=O)c1[c]ccc2cc(Br)[nH]c12 + [H] | 111.3 |
| benzyl | Brc1cc2cccc(Cc3ccccc3)c2[nH]1 | Brc1cc2cc[c]c(Cc3ccccc3)c2[nH]1 + [H] | 113.0 |
| dimethylamino | CN(C)c1cccc2cc(Br)[nH]c12 | CN(C)c1[c]ccc2cc(Br)[nH]c12 + [H] | 112.9 |
| hydroxy | Oc1cccc2cc(Br)[nH]c12 | Oc1[c]ccc2cc(Br)[nH]c12 + [H] | 113.9 |
| methoxy | COc1cccc2cc(Br)[nH]c12 | COc1[c]ccc2cc(Br)[nH]c12 + [H] | 113.4 |
| ethynyl | C#Cc1cccc2cc(Br)[nH]c12 | C#Cc1[c]ccc2cc(Br)[nH]c12 + [H] | 114.4 |
| bromo | Brc1cc2cccc(Br)c2[nH]1 | Brc1cc2cc[c]c(Br)c2[nH]1 + [H] | 114.4 |
| tert-butyl | CC(C)(C)c1cccc2cc(Br)[nH]c12 | CC(C)(C)c1[c]ccc2cc(Br)[nH]c12 + [H] | 111.3 |
| acetoxy | CC(=O)Oc1cccc2cc(Br)[nH]c12 | CC(=O)Oc1[c]ccc2cc(Br)[nH]c12 + [H] | 113.4 |
| aminomethyl | NCc1cccc2cc(Br)[nH]c12 | NCc1[c]ccc2cc(Br)[nH]c12 + [H] | 113.0 |
| trifluoromethyl | FC(F)(F)c1cccc2cc(Br)[nH]c12 | FC(F)(F)c1[c]ccc2cc(Br)[nH]c12 + [H] | 114.3 |
| formyl | O=Cc1cccc2cc(Br)[nH]c12 | O=Cc1[c]ccc2cc(Br)[nH]c12 + [H] | 113.8 |

## Proton affinity

| substituent | molecule | product | proton affinity (kcal/mol) |
| --- | --- | --- | --- |
| nitro | Cc1cncc([N+](=O)[O-])c1 | Cc1c[nH+]cc([N+](=O)[O-])c1 | 212.1 |
| acetamido | CC(=O)Nc1cncc(C)c1 | CC(=O)Nc1c[nH+]cc(C)c1 | 229.5 |
| cyclopropyl | Cc1cncc(C2CC2)c1 | Cc1c[nH+]cc(C2CC2)c1 | 230.2 |
| methyl | Cc1cncc(C)c1 | Cc1c[nH+]cc(C)c1 | 228.5 |
| methoxycarbonyl | COC(=O)c1cncc(C)c1 | COC(=O)c1c[nH+]cc(C)c1 | 223.7 |
| methylthio | CSc1cncc(C)c1 | CSc1c[nH+]cc(C)c1 | 227.8 |
| methoxy | COc1cncc(C)c1 | COc1c[nH+]cc(C)c1 | 228.7 |
| acetoxy | CC(=O)Oc1cncc(C)c1 | CC(=O)Oc1c[nH+]cc(C)c1 | 226.1 |
| ethyl | CCc1cncc(C)c1 | CCc1c[nH+]cc(C)c1 | 229.3 |
| trifluoromethyl | Cc1cncc(C(F)(F)F)c1 | Cc1c[nH+]cc(C(F)(F)F)c1 | 216.8 |
| carboxy | Cc1cncc(C(=O)O)c1 | Cc1c[nH+]cc(C(=O)O)c1 | 221.2 |
| chloro | Cc1cncc(Cl)c1 | Cc1c[nH+]cc(Cl)c1 | 219.9 |
| methylsulfonyl | Cc1cncc(S(C)(=O)=O)c1 | Cc1c[nH+]cc(S(C)(=O)=O)c1 | 217.3 |
| cyano | Cc1cncc(C#N)c1 | Cc1c[nH+]cc(C#N)c1 | 212.5 |
| amino | Cc1cncc(N)c1 | Cc1c[nH+]cc(N)c1 | 231.0 |
| bromo | Cc1cncc(Br)c1 | Cc1c[nH+]cc(Br)c1 | 220.4 |
| carbamoyl | Cc1cncc(C(N)=O)c1 | Cc1c[nH+]cc(C(N)=O)c1 | 222.8 |
| acetyl | CC(=O)c1cncc(C)c1 | CC(=O)c1c[nH+]cc(C)c1 | 222.5 |
| aminomethyl | Cc1cncc(CN)c1 | Cc1c[nH+]cc(CN)c1 | 231.3 |
| phenyl | Cc1cncc(-c2ccccc2)c1 | Cc1c[nH+]cc(-c2ccccc2)c1 | 229.3 |
| hydroxymethyl | Cc1cncc(CO)c1 | Cc1c[nH+]cc(CO)c1 | 229.6 |
| hydroxy | Cc1cncc(O)c1 | Cc1c[nH+]cc(O)c1 | 225.4 |
| tert-butyl | Cc1cncc(C(C)(C)C)c1 | Cc1c[nH+]cc(C(C)(C)C)c1 | 231.2 |
| benzyl | Cc1cncc(Cc2ccccc2)c1 | Cc1c[nH+]cc(Cc2ccccc2)c1 | 231.0 |
| mercapto | Cc1cncc(S)c1 | Cc1c[nH+]cc(S)c1 | 224.0 |
| fluoro | Cc1cncc(F)c1 | Cc1c[nH+]cc(F)c1 | 219.2 |
| H | Cc1cccnc1 | Cc1ccc[nH+]c1 | 225.5 |
| dimethylamino | Cc1cncc(N(C)C)c1 | Cc1c[nH+]cc(N(C)C)c1 | 235.5 |
| ethynyl | C#Cc1cncc(C)c1 | C#Cc1c[nH+]cc(C)c1 | 223.5 |
| vinyl | C=Cc1cncc(C)c1 | C=Cc1c[nH+]cc(C)c1 | 227.2 |
| formyl | Cc1cncc(C=O)c1 | Cc1c[nH+]cc(C=O)c1 | 219.1 |
| isopropyl | Cc1cncc(C(C)C)c1 | Cc1c[nH+]cc(C(C)C)c1 | 229.9 |